Computed proton affinities (isolated molecules, 298.15 K, ±0.02 eV)

COCB(C)C:

ion formed	atom	proton affinity (eV)
C[OH+]CB(C)C	O	8.587

CCCCC(Cl)S(C)(=O)=O:

ion formed	atom	proton affinity (eV)
CCCCC(Cl)S(C)(=O)=[OH+]	O	8.313

NCc1ccc2nc(C(N)=O)[nH]c2c1:

ion formed	atom	proton affinity (eV)
NCc1ccc2[nH+]c(C(N)=O)[nH]c2c1	N	9.660
NC(=O)c1nc2ccc(C[NH3+])cc2[nH]1	N	9.579
NCc1ccc2nc(C(N)=[OH+])[nH]c2c1	O	9.149

COC(=O)c1cccc(OC)c1C(C)C:

ion formed	atom	proton affinity (eV)
COC(=[OH+])c1cccc(OC)c1C(C)C	O	9.040
COC(=O)c1cccc([OH+]C)c1C(C)C	O	8.319

O=CC(c1ccccc1)C(F)(F)F:

ion formed	atom	proton affinity (eV)
[OH+]=CC(c1ccccc1)C(F)(F)F	O	8.063

COCN(C=O)CS(C)(=O)=O:

ion formed	atom	proton affinity (eV)
COCN(C=[OH+])CS(C)(=O)=O	O	8.883
C[OH+]CN(C=O)CS(C)(=O)=O	O	8.875
COCN(C=O)CS(C)(=O)=[OH+]	O	8.847

CON1CCC(C(C)=O)CC1=O:

ion formed	atom	proton affinity (eV)
CON1CCC(C(C)=O)CC1=[OH+]	O	9.692
CON1CCC(C(C)=[OH+])CC1=O	O	8.907

C[Si](C)(C)C1(CO)CCCO1:

ion formed	atom	proton affinity (eV)
C[Si](C)(C)C1(CO)CCC[OH+]1	O	9.124

CC(O)(C#N)C(F)F:

ion formed	atom	proton affinity (eV)
CC(O)(C#[NH+])C(F)F	N	7.943
CC([OH2+])(C#N)C(F)F	O	7.194

formylacetylene (C#CC=O):

ion formed	atom	proton affinity (eV)
C#CC=[OH+]	O	7.848

O=C1C(OC(F)(F)F)CCC1c1ccc(F)cc1:

ion formed	atom	proton affinity (eV)
[OH+]=C1C(OC(F)(F)F)CCC1c1ccc(F)cc1	O	8.409

CN(C=CCC(=O)O)CCCO:

ion formed	atom	proton affinity (eV)
C[NH+](C=CCC(=O)O)CCCO	N	10.038
CN(C=CCC(=O)O)CCC[OH2+]	O	9.517